**Heats of reaction (computed, gas phase, 298.15 K, ±3 kJ/mol)**

| reaction | type | reaction enthalpy (kJ/mol) |
| --- | --- | --- |
| OC(COC(F)(F)F)C(O)c1ccco1 + chlorine, ClCl ⇌ OC(c1ccco1)C(O)C(Cl)OC(F)(F)F + hydrogen chloride, Cl | chlorination of a saturated carbon | -111.0 |
| OC(COC(F)(F)F)C(O)c1ccco1 + nitric acid, O[N+](=O)[O-] ⇌ O=[N+]([O-])c1ccoc1C(O)C(O)COC(F)(F)F + water, O | nitration of the aromatic ring with nitric acid | -112.8 |
| CC(CCCN)O[N+](=O)[O-] + methane, C ⇌ CCCC(C)O[N+](=O)[O-] + methylamine, CN | exchange of groups with methane | 20.6 |
| CC(CCCN)O[N+](=O)[O-] + chlorine, ClCl ⇌ CC(O[N+](=O)[O-])C(Cl)CCN + hydrogen chloride, Cl | chlorination of a saturated carbon | -122.6 |